Enthalpies of isomers, computed (gas phase, 298.15 K)

C3H5N3OS (±1.5 kJ/mol):

isomer	enthalpy above the lowest of these (kJ/mol)
COc1nc(N)ns1	0
CCOc1nnsn1	102
OCNc1csnn1	102
CCOc1nnns1	159
Nc1cc(NO)ns1	162
N#CCNC(=S)NO	170

C5H6N2S (±1.5 kJ/mol):

isomer	enthalpy above the lowest of these (kJ/mol)
N#CC[C@H](C#N)CS	0
N#CCCSCC#N	17
N/N=C/c1cccs1	68
CS/N=C/C=C\C#N	88
CS/C=C/C=N/C#N	89
N#CC/C=C/C=N/S	96
C#CC[C@](N)(S)C#N	160
C#CNC(=S)NC=C	171

C8H16O (±1.7 kJ/mol):

isomer	enthalpy above the lowest of these (kJ/mol)
C[C@H](O)/C=C/C(C)(C)C	0
C/C=C/[C@H](O)C(C)(C)C	1
CC[C@H](O)/C=C/C(C)C	9
CCO/C=C/C(C)(C)C	34
CC/C=C/OCC(C)C	41
CCCO/C=C/C(C)C	41

C13H13N (±1 kJ/mol):

isomer	enthalpy above the lowest of these (kJ/mol)
C#C[C@H](C=C)N/C=C/c1ccccc1	0
C#C[C@H](C=C)N/C=C\c1ccccc1	1

C7H10O4 (±2 kJ/mol):

isomer	enthalpy above the lowest of these (kJ/mol)
CCOC(=O)/C=C/C(=O)OC	0
CC(=O)CC(=O)C(=O)CCO	31

C15H35N3O3P2 (±1.4 kJ/mol):

isomer	enthalpy above the lowest of these (kJ/mol)
CC(C)C[P@](C)CO[C@H](O)[C@@H](CCO)N1CC[C@@H]([P@](C)CN)N1	0
CC(C)C[P@](C)CO[C@H](O)[C@H](CCO)N1CC[C@H]([P@](C)CN)N1	23
CC(C)C[P@](C)CO[C@H](O)[C@H](CCO)N1CC[C@@H]([P@](C)CN)N1	23
CC(C)C[P@](C)CO[C@H](O)[C@H](CCO)N1CC[C@H]([P@@](C)CN)N1	32